Reaction enthalpies from bond strengths, computed (isolated molecules, 298.15 K, bond dissociation enthalpies in kJ/mol, from a machine-learned potential, ±2 kJ/mol)

CCc1coc(C(N)=O)n1 + C -> CN + CCc1coc(C=O)n1: ΔH 130 kJ/mol
  broken: N-C in CCc1coc(C(N)=O)n1 433, C-H in C 438
  formed: N-C in CN 352, C-H in CCc1coc(C=O)n1 389